Bonds broken and formed, computed (isolated molecules, 298.15 K, bond dissociation enthalpies in kcal/mol, machine-learned potential, ±0.5 kcal/mol):

CN(CC(N)=O)C(=O)CCN + [H][H] -> CNCC(N)=O + NCCC=O: ΔH 11.9 kcal/mol
  broken: N-C in CN(CC(N)=O)C(=O)CCN 91.2, H-H in [H][H] 104.1
  formed: N-H in CNCC(N)=O 93.8, C-H in NCCC=O 89.6

CN(CC(N)=O)C(=O)CCl + N -> NN + CN(CC=O)C(=O)CCl: ΔH 53.4 kcal/mol
  broken: N-C in CN(CC(N)=O)C(=O)CCl 101.2, N-H in N 107.2
  formed: N-N in NN 65.4, C-H in CN(CC=O)C(=O)CCl 89.6

CN(CC1CC1)C(=O)CBr + N -> NBr + CC(=O)N(C)CC1CC1: ΔH 21.8 kcal/mol
  broken: Br-C in CN(CC1CC1)C(=O)CBr 65.5, N-H in N 107.2
  formed: Br-N in NBr 52.1, C-H in CC(=O)N(C)CC1CC1 98.8

CN(CC1CC1)C(=O)CC=O + [H][H] -> C=O + CC(=O)N(C)CC1CC1: ΔH -3.2 kcal/mol
  broken: C-C in CN(CC1CC1)C(=O)CC=O 79.6, H-H in [H][H] 104.1
  formed: C-H in C=O 88.1, C-H in CC(=O)N(C)CC1CC1 98.8